Bonds broken and formed (computed, isolated molecules, 298.15 K, bond dissociation enthalpies in kcal/mol, machine-learned potential, ±0.5 kcal/mol):

O=C(C=CCCO)CCO + OO -> OC=CCCO + O=C(O)CCO; broken C-C in O=C(C=CCCO)CCO 97.6, O-O in OO 50.1; formed C-O in OC=CCCO 111.4, C-O in O=C(O)CCO 110.4; ΔH 147.7 - 221.8 = -74.1 kcal/mol

C=CC(C)CCO + OO -> O + C=CC(CO)CCO; broken H-C in C=CC(C)CCO 102.1, O-O in OO 50.1; formed H-O in O 118.6, C-O in C=CC(CO)CCO 95.5; ΔH 152.2 - 214.1 = -61.9 kcal/mol

ONC1CCCCC1Cl + CCl -> CNO + ClC1CCCCC1Cl; broken N-C in ONC1CCCCC1Cl 70.5, C-Cl in CCl 83.6; formed N-C in CNO 69.0, C-Cl in ClC1CCCCC1Cl 83.7; ΔH 154.1 - 152.7 = 1.4 kcal/mol

NC(=O)COCC1CC1 + [H][H] -> CC(N)=O + OCC1CC1; broken C-O in NC(=O)COCC1CC1 82.8, H-H in [H][H] 104.1; formed C-H in CC(N)=O 98.5, O-H in OCC1CC1 105.0; ΔH 186.9 - 203.5 = -16.6 kcal/mol